# Geometry, computed (isolated molecules, Å, at the energy minimum)

## CCc1cc(OC)nc([N+](=O)[O-])c1/C=N/O, C9H11N3O4

Rotational constants (GHz): 0.689, 0.422, 0.278

27
CCc1cc(OC)nc([N+](=O)[O-])c1/C=N/O
H 2.02 1.53 -1.66
H 0.06 -1.87 4.92
H 0.46 1.99 -4.44
O 3.42 -0.17 -0.42
C -0.87 0.19 -0.19
O -0.52 -1.19 3.12
C -1.18 -0.38 1.03
C 1.00 1.15 -1.66
C -1.99 0.42 -1.17
C 1.37 0.21 0.57
H -1.83 1.35 -1.70
H 1.28 -2.10 3.64
H -2.20 -0.63 1.29
H 1.03 -0.49 4.33
H -1.19 -0.84 -2.74
C -2.11 -0.73 -2.16
H -2.92 -0.55 -2.86
C 0.49 0.51 -0.46
O 3.27 1.40 1.07
H -2.31 -1.67 -1.65
N 0.30 1.30 -2.73
H -2.92 0.51 -0.60
C -0.16 -0.63 1.96
N 2.81 0.50 0.39
C 0.54 -1.43 4.06
O 1.06 1.96 -3.70
N 1.10 -0.33 1.74

## CCc1cc(OC)nc([N+](=O)[O-])c1/C=N\O, C9H11N3O4

Rotational constants (GHz): 0.652, 0.508, 0.319

27
CCc1cc(OC)nc([N+](=O)[O-])c1/C=N\O
H -1.54 -2.49 0.95
C 0.25 -0.86 -0.32
H 1.98 4.15 2.24
C 0.72 1.38 1.18
C 0.01 -2.05 -1.16
C -0.35 0.55 1.53
H -2.10 -1.29 2.09
C -0.60 -0.58 0.77
C 2.00 3.32 1.54
O -0.24 -0.79 -2.95
H -2.67 -1.23 -0.92
N -0.25 -2.07 -2.41
O 2.55 0.80 -2.31
O 0.92 2.47 1.93
C 1.27 0.05 -0.54
N 2.23 -0.17 -1.65
H -0.38 -0.95 -3.89
H 2.95 2.78 1.61
H -0.97 0.81 2.37
H -3.26 -0.05 0.26
H 1.87 3.66 0.52
H 0.00 -3.03 -0.69
N 1.52 1.14 0.16
H -3.82 -1.73 0.33
C -2.96 -1.09 0.12
O 2.65 -1.31 -1.79
C -1.80 -1.43 1.05

## CC(=O)[C@H]1C(=O)NC(=O)[C@H]1CC(=O)O, C8H9NO5

Rotational constants (GHz): 0.960, 0.626, 0.439

23
CC(=O)[C@H]1C(=O)NC(=O)[C@H]1CC(=O)O
H -2.77 0.83 -0.52
H 0.75 -1.86 -0.52
H -0.47 1.71 -0.05
O -0.68 0.13 -2.31
C 0.29 1.17 1.88
H -3.41 -0.32 0.68
C -1.28 -0.17 0.60
N 1.53 0.61 2.11
H -0.47 -1.58 -3.79
O 0.20 -1.76 -3.11
C 1.08 -0.98 -1.08
C -0.12 0.81 0.46
H -2.73 1.26 1.19
C 2.08 -0.03 1.01
O 3.11 -0.65 1.01
O -0.35 1.81 2.68
O -1.07 -1.34 0.84
H 1.98 0.63 3.01
H 1.64 1.05 -0.73
C -2.65 0.43 0.48
H 2.06 -1.20 -1.48
C 1.16 0.24 -0.17
C 0.11 -0.78 -2.21

## CC(=O)[C@H]1C(=O)NC(=O)[C@@H]1CC(=O)O, C8H9NO5

Rotational constants (GHz): 0.968, 0.539, 0.462

23
CC(=O)[C@H]1C(=O)NC(=O)[C@@H]1CC(=O)O
H -1.57 -3.58 -1.19
C -0.23 -0.45 -0.44
H -0.31 2.24 -2.37
C -0.59 0.68 0.53
C 0.22 0.77 1.81
O 2.38 1.11 2.69
O -0.51 3.08 0.11
C -0.77 -2.84 -1.19
H -0.50 -2.55 -2.20
C -0.20 0.22 -1.82
C 1.68 1.01 1.55
H -1.64 0.56 0.79
H 0.12 -3.27 -0.73
N -0.37 1.57 -1.62
O 2.19 1.10 0.46
O -2.22 -1.57 0.22
O -0.05 -0.31 -2.89
H 0.11 -0.14 2.41
H 3.30 1.29 2.44
C -0.48 1.95 -0.29
H 0.79 -0.82 -0.29
C -1.19 -1.63 -0.41
H -0.15 1.59 2.42

## N#Cc1ccc(CCCC2CC2)cc1, C13H15N

Rotational constants (GHz): 1.183, 0.324, 0.289

29
N#Cc1ccc(CCCC2CC2)cc1
H 1.06 -1.45 -2.04
C 1.58 -1.04 0.01
C 0.68 -1.68 -1.04
H -1.16 -2.36 0.83
N -5.81 0.56 -0.43
C -2.59 0.16 -1.73
H -2.99 0.86 -2.44
C -1.28 -0.30 -1.85
H 3.24 3.11 1.57
H -0.67 0.05 -2.67
C -1.56 -1.65 0.11
H -3.48 -1.56 1.06
C 2.37 2.51 1.33
H 0.71 -2.76 -0.93
C -2.86 -1.21 0.25
C -4.73 0.18 -0.54
H 0.96 1.19 2.41
C 1.69 0.48 -0.13
H 2.63 1.24 3.14
C 2.01 1.39 2.26
C -3.38 -0.29 -0.67
H 1.21 -1.27 1.01
H 3.61 0.74 0.90
C 2.59 1.09 0.91
H 0.70 0.93 -0.05
H 1.57 3.05 0.85
C -0.75 -1.21 -0.94
H 2.58 -1.48 -0.06
H 2.07 0.72 -1.13